Conformers of CS[C@H]1C[C@H]2CNCS[C@@H]2CC[C@H]1C(C)(C)C, calculated (gas phase, atoms numbered as in the SMILES, hydrogens last, machine-learned potential, ±0.4 kJ/mol):

conformer	shape	energy above the lowest (kJ/mol)
1	C1-S2-C3-C4 58°; C12-C13-C14-C15 -69°; C4 on C5 equatorial; C11 on C10 equatorial	0.00
2	C1-S2-C3-C4 65°; C12-C13-C14-C15 -61°; C4 on C5 equatorial; C11 on C10 equatorial	18.09
3	C1-S2-C3-C4 161°; C12-C13-C14-C15 -156°; C4 on C5 equatorial; C11 on C10 equatorial	24.07